Molecules relaxed and distorted: calculated positions (Å); atoms in the order of the SMILES, hydrogens last

C=C(CC)CO/C=C/F:

Relaxed:
{"atoms": ["C", "C", "C", "C", "C", "O", "C", "C", "F", "H", "H", "H", "H", "H", "H", "H", "H", "H", "H", "H"],
 "positions": [[0.888, 1.485, 1.256], [0.391, 0.39, 0.679], [-0.111, -0.815, 1.422], [-0.049, -0.717, 2.936], [0.344, 0.288, -0.814], [-1.005, 0.064, -1.211], [-1.198, -0.087, -2.541], [-0.266, -0.039, -3.492], [-0.641, -0.212, -4.776], [0.969, 1.578, 2.329], [1.229, 2.321, 0.66], [0.464, -1.682, 1.082], [-1.137, -1.003, 1.101], [-0.434, -1.629, 3.39], [0.972, -0.576, 3.286], [-0.649, 0.115, 3.302], [0.716, 1.205, -1.281], [0.955, -0.554, -1.159], [-2.233, -0.257, -2.797], [0.791, 0.124, -3.374]]}

3.369 eV higher:
{"atoms": ["C", "C", "C", "C", "C", "O", "C", "C", "F", "H", "H", "H", "H", "H", "H", "H", "H", "H", "H", "H"],
 "positions": [[0.884, 1.42, 1.21], [0.251, 0.325, 0.807], [-0.265, -0.848, 1.465], [-0.126, -0.676, 2.958], [0.274, 0.319, -0.748], [-1.063, 0.033, -1.224], [-1.107, -0.143, -2.618], [-0.225, -0.035, -3.568], [-0.724, -0.24, -4.705], [0.98, 1.545, 2.305], [1.257, 2.316, 0.7], [0.554, -1.612, 1.073], [-1.068, -0.974, 1.088], [-0.436, -1.644, 3.492], [0.879, -0.509, 3.305], [-0.651, 0.156, 3.156], [0.595, 1.117, -1.278], [1.051, -0.613, -1.082], [-2.137, -0.36, -2.619], [0.896, 0.183, -3.43]]}

CO/C(CC#N)=N\CC1CCC1:

Relaxed:
{"atoms": ["C", "O", "C", "C", "C", "N", "N", "C", "C", "C", "C", "C", "H", "H", "H", "H", "H", "H", "H", "H", "H", "H", "H", "H", "H", "H"],
 "positions": [[-2.849, -2.359, -0.476], [-1.971, -1.347, 0.014], [-0.853, -1.022, -0.681], [-0.5, -1.804, -1.925], [-0.106, -3.183, -1.632], [0.19, -4.274, -1.392], [-0.093, -0.084, -0.314], [-0.459, 0.648, 0.893], [0.607, 1.656, 1.256], [1.074, 2.68, 0.198], [2.505, 2.537, 0.761], [2.075, 1.189, 1.381], [-2.352, -3.324, -0.534], [-3.26, -2.085, -1.448], [-3.656, -2.412, 0.246], [-1.326, -1.825, -2.635], [0.338, -1.289, -2.386], [-1.416, 1.155, 0.734], [-0.612, -0.053, 1.719], [0.305, 2.176, 2.168], [0.614, 3.665, 0.204], [1.002, 2.247, -0.799], [2.704, 3.281, 1.531], [3.33, 2.529, 0.053], [2.448, 0.932, 2.37], [2.264, 0.366, 0.693]]}

0.495 eV higher:
{"atoms": ["C", "O", "C", "C", "C", "N", "N", "C", "C", "C", "C", "C", "H", "H", "H", "H", "H", "H", "H", "H", "H", "H", "H", "H", "H", "H"],
 "positions": [[-2.849, -2.359, -0.476], [-1.971, -1.347, 0.014], [-0.853, -1.022, -0.681], [-0.5, -1.804, -1.925], [-0.106, -3.183, -1.632], [0.19, -4.274, -1.392], [-0.017, 0.01, -0.278], [-0.459, 0.648, 0.893], [0.607, 1.656, 1.256], [1.074, 2.68, 0.198], [2.505, 2.537, 0.761], [2.075, 1.189, 1.381], [-2.352, -3.324, -0.534], [-3.26, -2.085, -1.448], [-3.656, -2.412, 0.246], [-1.326, -1.825, -2.635], [0.338, -1.289, -2.386], [-1.416, 1.155, 0.734], [-0.612, -0.053, 1.719], [0.305, 2.176, 2.168], [0.614, 3.665, 0.204], [1.002, 2.247, -0.799], [2.704, 3.281, 1.531], [3.33, 2.529, 0.053], [2.448, 0.932, 2.37], [2.264, 0.366, 0.693]]}